Computed geometry (gas phase, Å, at the energy minimum)

44
C16H25N3
H -1.0074 1.3318 -0.6752
H -3.2276 0.2904 -0.1771
H 0.7744 -2.5753 -1.1048
H 3.7212 5.6435 -0.2835
H -0.1226 1.3884 2.4222
C -1.2180 -2.5317 -0.2340
C 0.8398 3.2414 1.9229
N 3.2400 3.8082 -0.8367
C 2.0217 1.8492 -0.1503
H 1.8924 -2.1853 0.6812
H 2.6614 -0.8438 1.5267
C -2.3075 -0.2769 -0.0319
H -0.8899 -2.4183 0.8070
C -0.1450 -1.9921 -1.1600
C -1.7276 -3.9560 -0.4213
C 0.5588 1.8931 1.7500
C 1.1506 1.1825 0.7034
H 0.3783 3.7875 2.7342
H -3.3371 -2.2619 1.3791
C 1.7106 3.9066 1.0662
H 2.4952 1.3151 -0.9666
H -2.0368 -0.1857 1.0252
H -2.8164 -1.7948 -1.4328
N -3.4998 -2.4704 0.4004
C -3.1694 -3.8955 0.1606
H -0.5038 -2.0719 -2.1915
C 0.8430 -0.2845 0.4970
H -3.8837 -4.3143 -0.5469
H -1.5469 0.2679 -1.9597
H 1.9269 4.9532 1.2220
H -1.1083 -4.7020 0.0745
C -1.1942 0.2868 -0.9244
H 2.2486 5.5422 -0.9900
H -3.2620 -4.4560 1.0891
H -1.7571 -4.2019 -1.4846
H 2.7783 -0.9615 -0.2282
C 2.1170 -1.1214 0.6251
H 3.3172 3.3408 -1.7245
C -2.5088 -1.7331 -0.3793
H 0.7857 -0.1192 -1.6277
H 0.1713 -0.5775 1.3072
C 0.1204 -0.5083 -0.8498
N 3.2052 5.2038 -1.0327
C 2.3121 3.2066 0.0196
SMILES: C[C@@H](c1cccc(NN)c1)[C@@H]1CC[C@@H]2NCC[C@H]2C1

34
C14H13N5O2
C 0.9657 3.3046 0.2690
N 2.8883 3.2044 -0.6556
C -1.2828 3.2548 -0.8029
C -1.7778 0.3963 2.8584
H -0.7678 -3.3743 -3.0425
H -0.9757 2.5022 -1.5260
O -0.0579 -1.8188 0.5335
H -1.5110 -1.7405 2.6605
C -0.2870 0.5816 0.5147
H -0.8096 3.8594 1.2108
N -0.1135 -3.8306 -2.4318
C 0.1917 -3.3596 -1.1841
C -0.4958 3.0953 0.4992
H -2.3552 0.3278 3.7690
C -1.5013 1.6404 2.3017
C -0.4530 -2.1421 -0.7236
H -1.8619 2.5399 2.7825
N 1.6364 2.8616 -0.8233
H -2.3463 3.1321 -0.6073
H 0.4915 -5.4957 -3.6044
C -0.5741 -0.6478 1.0823
H 1.5451 -4.1078 0.3612
H 2.0339 -6.0709 -1.4539
N 2.9295 3.8278 0.5027
O -1.2439 -1.5067 -1.3770
C -1.3143 -0.7621 2.2476
H 3.7829 4.2075 0.8745
C 0.5901 -4.9656 -2.6744
C 1.1142 -4.2177 -0.6177
N 1.7669 3.9259 1.1265
H 0.2975 0.6346 -0.3938
C 1.3664 -5.2350 -1.5641
H -1.1131 4.2380 -1.2398
C -0.7578 1.7410 1.1282
SMILES: C[C@@H](c1cccc(OC(=O)c2ccc[nH]2)c1)c1nn[nH]n1

38
C19H15F3O
H -3.4713 0.0203 3.6580
F 2.6987 2.5769 2.2700
H 1.6680 4.0182 -1.4810
C 1.0930 0.2279 -0.8284
H -1.0657 0.6276 3.5133
C -0.5449 -1.6452 -0.4814
H -4.4951 -1.3583 1.8865
H 0.2877 -0.1120 1.6351
H -2.9795 -3.3629 -2.1201
H -0.5542 0.4082 -2.1890
C 1.4956 2.9660 -1.3131
C -1.1636 -2.4123 -1.4388
H -0.6013 -2.7713 -2.2884
C 2.1312 0.9110 -0.1991
C -2.6866 -1.5340 0.7300
H -0.1853 2.8069 -2.6300
C 0.2630 0.9261 -1.7044
C -3.2790 -2.3250 -0.2861
C 3.1200 3.4730 1.3744
C 0.9172 -1.2609 -0.5897
C 0.4659 2.2796 -1.9478
H -4.3272 -2.5810 -0.2042
H 2.7982 0.4031 0.4852
C -0.7524 -0.3987 1.6777
C 2.3079 2.2625 -0.4417
C -2.8798 -0.3200 2.8200
H 1.3259 -1.7881 -2.6597
O 3.3814 2.9213 0.1752
H 1.6016 -3.1088 -1.5121
C -2.5318 -2.7559 -1.3458
F 4.2375 4.0152 1.8210
C 1.6876 -2.0332 -1.6614
C -1.3116 -1.1883 0.6397
C -3.4492 -1.0848 1.8359
F 2.1862 4.4227 1.3090
H 1.3861 -1.4893 0.3719
H 2.7409 -1.7603 -1.6182
C -1.5151 0.0239 2.7374
SMILES: C[C@@H](c1cccc(OC(F)(F)F)c1)c1cccc2ccccc12

34
C13H15F3O3
C -1.2798 -1.9562 0.4615
H -2.5319 -0.4592 1.2632
H -1.6911 -2.5631 -1.6572
C -1.9596 1.3108 -0.4988
H -2.2872 2.9313 -1.8702
C 0.3293 0.6209 -0.2218
H 2.5880 -0.1704 -1.3312
C 2.9609 0.8393 -1.1763
C -0.7313 -0.5112 2.4232
C -1.5545 2.2817 -1.4124
H 3.8437 1.0321 -1.7778
F 3.9410 3.0213 0.2368
C -1.0247 0.4774 0.1051
H -0.8943 0.4546 2.8989
F 5.4229 1.4989 -0.0376
O 3.2998 0.8844 0.2120
C -1.4605 -0.5846 1.0850
C 0.7183 1.5815 -1.1453
H 1.0646 0.0069 0.2761
H 0.1204 3.1658 -2.4482
H -3.6331 -3.6553 0.3893
O -1.8408 -3.0079 1.2827
C 4.2541 1.7684 0.5563
F 4.4256 1.6942 1.8622
H 0.3430 -0.6466 2.2949
H -1.0933 -1.2968 3.0838
H -0.2166 -2.1465 0.2776
C -2.5763 -3.5364 0.1572
H -2.9893 -1.6278 -0.8852
H -2.1627 -4.4913 -0.1691
C -2.1850 -2.3399 -0.7165
H -3.0061 1.2108 -0.2442
O 2.0236 1.7912 -1.5319
C -0.2171 2.4218 -1.7418
SMILES: C[C@@H](c1cccc(OCOC(F)(F)F)c1)[C@@H]1CCO1

51
C21H29N
H 3.9167 3.5021 2.9678
H -1.1970 -0.9199 -3.3241
N -0.4914 -1.0727 1.2283
C -0.8357 -1.1801 -1.1960
C -0.5649 -2.5927 -1.1834
H -2.7251 -3.8657 -2.3535
C -0.2427 -2.3570 1.2046
C 2.6769 3.0703 1.2497
H 1.4653 -3.1328 -3.0008
H -1.0107 -5.3598 -1.4169
H 1.0878 2.6584 -0.1574
C -0.2678 -3.1465 0.0400
C -0.7874 -0.4700 0.0412
C -1.8385 2.9022 1.4870
C -1.1520 -0.4365 -2.3648
H 0.4263 -3.6491 -4.3312
H 2.6322 1.4628 3.5236
C 0.5104 1.9130 1.7905
H -2.0017 -4.1149 -3.9441
C 0.4743 -3.0199 -3.4413
H 1.0286 0.9571 1.6595
H 2.4333 4.4374 2.8876
H -1.3358 0.9491 2.1780
H -1.8425 3.3127 2.4953
H -2.3415 -2.4850 -3.3678
H -0.0092 -2.8217 2.1562
H -2.8676 2.6631 1.2196
H -1.5836 2.6495 -1.0542
C -1.9999 -3.4693 -3.0649
C 1.1987 2.9391 0.8923
C -0.9682 1.6498 1.4268
C -0.5973 -3.4713 -2.4370
H 0.7139 -5.0523 -1.6863
H 3.1767 2.1159 1.0573
C -1.0597 0.9359 0.0972
H 0.3703 -1.9853 -3.7521
H -0.3244 -5.5132 -3.0312
C -1.3685 1.5907 -1.0697
C 0.6766 2.3096 3.2565
H -1.4928 3.6874 0.8157
C -1.4087 0.9062 -2.2992
C -0.2838 -4.9343 -2.1087
H 3.1555 3.8135 0.6095
H 2.2552 2.7376 4.6708
H -0.0512 -4.1976 0.1414
H 0.7201 3.9157 1.0165
H 0.1884 1.5685 3.8938
C 2.8563 3.4423 2.7176
C 2.1514 2.4403 3.6258
H 0.1809 3.2684 3.4381
H -1.6463 1.4491 -3.2037
SMILES: C[C@@H](c1cccc2c(C(C)(C)C)ccnc12)C1CCCCC1